## Electron affinities of radicals (computed, isolated molecules, 298.15 K, ±2 kJ/mol)

radical: anion, electron affinity (kJ/mol)
[NH]C=C(c1ccco1)C1CC1: [NH-]C=C(c1ccco1)C1CC1, 142
C=Cc1cc2ccc([NH])cc2o1: C=Cc1cc2ccc([NH-])cc2o1, 177
CCCNC(=O)[C](N)C(=O)O: CCCNC(=O)[C-](N)C(=O)O, 212
[S]n1cccc1: [S-]n1cccc1, 215
O=[N+]([O-])CC1=C[N]C=C1: O=[N+]([O-])Cc1cc[n-]c1, 270
CCC[N]C(=O)C(N)C(=O)O: CCC[N-]C(=O)C(N)C(=O)O, 358
CCCNC(=O)C(N)C([O])=O: CCCNC(=O)C(N)C(=O)[O-], 409
[O]P(=O)(O)OCc1ccncc1: O=P([O-])(O)OCc1ccncc1, 447